Reaction energies (calculated, isolated molecules, 298.15 K, ±3 kJ/mol)

reaction	type	reaction enthalpy (kJ/mol)
CC(=O)NCN(C)C(C)=O + dimethyl ether (COC) → COCC(=O)N(C)CNC(C)=O + methane (C)	reverse of the exchange of groups with methane	-11.0
dimethyl ether (COC) + CSCN(C)C(C)=O → COCC(=O)N(C)CSC + methane (C)	reverse of the exchange of groups with methane	-12.0
COCC(=O)N(CCl)C[N+](=O)[O-] + hydrogen chloride (Cl) → COCC(=O)N(C)C[N+](=O)[O-] + chlorine (ClCl)	reverse of the chlorination of a saturated carbon	121.6
COC(Cl)C(=O)N(C)Cc1ccccc1 + hydrogen chloride (Cl) → COCC(=O)N(C)Cc1ccccc1 + chlorine (ClCl)	reverse of the chlorination of a saturated carbon	130.9